# Computed vibrations of COC(=O)[C@@H](NF)C(=O)O, C4H6FNO4 (gas phase, harmonic)

Frequencies (harmonic, cm-1): 27, 54, 109, 125, 152, 167, 208, 219, 313, 364, 396, 510, 565, 642, 672, 724, 810, 902, 940, 977, 1026, 1079, 1151, 1186, 1213, 1233, 1255, 1294, 1357, 1404, 1470, 1481, 1498, 1507, 1800, 1834, 3072, 3137, 3158, 3192, 3455, 3763
Zero-point energy: 72.1 kcal/mol
Entropy at 298.15 K (vibrations below 60 cm^-1 counted as 60): 425.7 J/(mol K)
Rotational constants (GHz): 1.575, 1.147, 0.803